Reaction enthalpies from bond strengths, computed (gas phase, 298.15 K, bond dissociation enthalpies in kcal/mol, ±0.7 kcal/mol)

O=C(O)CC=CC(=O)OCCc1ccccc1 + OO (hydrogen peroxide) → O=C(O)CO + O=C(C=CO)OCCc1ccccc1: ΔH -62.2 kcal/mol
  broken: C-C in O=C(O)CC=CC(=O)OCCc1ccccc1 98.1, O-O in OO (hydrogen peroxide) 50.1
  formed: C-O in O=C(O)CO 90.6, C-O in O=C(C=CO)OCCc1ccccc1 119.8